Electron affinities of radicals (computed, isolated molecules, 298.15 K, from a machine-learned potential, ±1.9 kJ/mol)

| radical | anion | electron affinity (kJ/mol) |
| --- | --- | --- |
| [NH]Cc1cnc(N)o1 | [NH-]Cc1cnc(N)o1 | 103 |
| [NH]c1ncc(CN)o1 | [NH-]c1ncc(CN)o1 | 192 |
| CCCC=CCC[O] | CCCC=CCC[O-] | 192 |
| CN(C)C(=O)[CH]CCO | CN(C)C(=O)[CH-]CCO | 199 |
| CSc1coc([NH])n1 | CSc1coc([NH-])n1 | 201 |
| CN(C)C(=O)CCC[O] | CN(C)C(=O)CCC[O-] | 218 |
| C=CC(=O)[CH][SiH3] | C=CC(=O)[CH-][SiH3] | 242 |